Calculated proton affinities of C=CCCCSC (gas phase, 298.15 K, ±1.8 kJ/mol)

ion formed    atom  proton affinity (kJ/mol)
C=CCCC[SH+]C  S     862.4